## Reaction enthalpies from bond strengths, computed (gas phase, 298.15 K, bond dissociation enthalpies in kcal/mol, ±0.5 kcal/mol)

C#CC1CC(CN)OC1=O + Cl (hydrogen chloride) -> C#CC1CC(Cl)OC1=O + CN (methylamine): ΔH 10.7 kcal/mol
  broken: C-C in C#CC1CC(CN)OC1=O 83.8, Cl-H in Cl (hydrogen chloride) 103.0
  formed: C-Cl in C#CC1CC(Cl)OC1=O 83.4, C-H in CN (methylamine) 92.7